Geometry and vibrations (calculated, isolated molecules, Å, at the energy minimum)

**NC[C@H]1NC(=O)[C@@H]1C(N)=O, C5H9N3O2**

19
NC[C@H]1NC(=O)[C@@H]1C(N)=O
O 1.4567 -2.4292 0.2432
N 0.4479 -0.5782 1.3125
C -1.6389 0.6707 0.7363
H -2.1577 -0.2891 0.7242
N -1.7706 1.2447 2.0735
H 0.3767 1.3731 0.4328
C -0.1778 0.4340 0.4505
H -2.7349 1.2314 2.3747
H 2.6642 -0.5138 -2.9441
H 2.1172 -1.6963 -1.7882
H -0.6950 -0.9302 -1.2216
N 1.9829 -0.8246 -2.2758
C 0.8223 -1.4033 0.3026
O 1.0104 1.2293 -2.1922
H 0.5643 -0.6278 2.3104
C 0.1739 -0.4783 -0.7430
H -2.0566 1.2913 -0.0637
H -1.4826 2.2147 2.0685
C 1.0975 0.0814 -1.8004

Vibrational wavenumbers, cm⁻¹: 50, 67, 113, 141, 165, 237, 243, 342, 392, 417, 420, 491, 531, 580, 635, 675, 704, 749, 844, 905, 936, 993, 1022, 1058, 1077, 1112, 1126, 1160, 1190, 1218, 1272, 1283, 1334, 1381, 1388, 1405, 1453, 1507, 1639, 1664, 1766, 1836, 3005, 3068, 3086, 3093, 3509, 3552, 3596, 3637, 3707
Zero-point energy: 96.9 kcal/mol
Entropy at 298.15 K (vibrations below 60 cm^-1 counted as 60): 416.8 J/(mol K)
Rotational constants (GHz): 2.042, 0.988, 0.711

**N[C@H]1CCCCc2[nH]c(C(=O)COCc3ccc[nH]3)cc21, C16H21N3O2**

42
N[C@H]1CCCCc2[nH]c(C(=O)COCc3ccc[nH]3)cc21
H 2.4257 -2.7764 -0.2799
H 2.2474 -0.7532 1.9949
H 1.6640 0.1462 -1.8524
H -0.2534 4.8419 -1.3586
H -2.6746 0.9603 -3.2932
H -0.4449 -3.0869 3.0898
H -2.0242 2.6085 -3.2020
H 1.4677 2.0028 1.4199
H 1.8728 -2.8295 3.3732
C -0.1001 4.0235 -0.6758
N -0.6724 -3.9080 0.5852
C -0.6784 1.0995 -2.5737
N 0.8984 -0.2912 -1.3663
H 3.0883 -1.1588 -0.3466
C 0.9789 -1.2146 -0.3755
H -2.7191 3.8368 -1.3698
C 0.0382 -2.4096 2.3842
H 1.6655 -3.7524 1.9134
C -2.4735 2.9709 -0.7482
N -0.4759 2.2388 0.5807
H -3.1472 2.9610 0.1078
O 0.1984 1.5033 -3.3224
C -1.1857 -0.6879 -0.7266
H 0.2666 -4.1211 0.2700
C -0.7298 -2.5188 1.0668
H 2.0359 4.2202 -0.0330
C -1.0545 3.0981 -0.3194
C -0.3186 -1.4962 0.0441
C 0.8343 2.5787 0.7684
H -0.0806 -1.3942 2.7722
H 3.4692 -2.0041 1.8529
H -2.2590 -0.6349 -0.6497
O -2.7814 1.7695 -1.4541
C 1.5267 -2.7548 2.3407
H -1.7798 -2.3285 1.3003
C -0.4040 0.0592 -1.5955
H -0.8847 1.3676 0.8708
H -1.2591 -3.9965 -0.2354
C 2.4319 -1.7617 1.6146
C 1.0970 3.6975 0.0145
C 2.2873 -1.7563 0.0933
C -2.0934 1.6511 -2.6795

Vibrational wavenumbers, cm⁻¹: 18, 34, 36, 53, 65, 85, 104, 128, 135, 167, 196, 225, 236, 253, 278, 282, 334, 340, 368, 378, 406, 435, 472, 488, 521, 530, 565, 584, 608, 625, 637, 646, 690, 705, 712, 729, 732, 751, 812, 814, 847, 860, 878, 891, 897, 910, 924, 940, 964, 972, 976, 991, 1025, 1040, 1052, 1075, 1098, 1101, 1119, 1127, 1133, 1146, 1148, 1176, 1191, 1224, 1231, 1258, 1272, 1276, 1294, 1296, 1305, 1333, 1338, 1363, 1373, 1385, 1392, 1395, 1400, 1410, 1418, 1448, 1450, 1471, 1474, 1477, 1485, 1489, 1494, 1500, 1502, 1508, 1538, 1612, 1615, 1662, 1702, 3010, 3023, 3025, 3025, 3026, 3030, 3045, 3067, 3071, 3074, 3083, 3089, 3096, 3243, 3246, 3253, 3270, 3489, 3569, 3632, 3644
Zero-point energy: 224.5 kcal/mol
Entropy at 298.15 K (vibrations below 60 cm^-1 counted as 60): 593.0 J/(mol K)
Rotational constants (GHz): 0.536, 0.220, 0.201